Calculated reaction energies (isolated molecules, 298.15 K, ±0.03 eV):

reaction: type, heat of reaction (eV), Gibbs energy of reaction (eV), log10 K
C#CCC(O)(Cc1ccc(N)cc1)OC + O[N+](=O)[O-] (nitric acid) ⇌ C#CCC(O)(Cc1ccc(N)c([N+](=O)[O-])c1)OC + O (water): nitration of the aromatic ring with nitric acid, -1.416, -1.335, 22.6
C#CCC(O)(Cl)OC + ClCl (chlorine) ⇌ C#CC(Cl)C(O)(Cl)OC + Cl (hydrogen chloride): chlorination of a saturated carbon, -0.947, -0.922, 15.6
C#CCCC(O)(S)OC + [H][H] (hydrogen) ⇌ C=CCCC(O)(S)OC: hydrogenation of the C#C bond to C=C, -1.727, -1.321, 22.3
C=C(C)C(C)(O)OC + ClCl (chlorine) ⇌ C=C(CCl)C(C)(O)OC + Cl (hydrogen chloride): chlorination of a saturated carbon, -1.152, -1.126, 19.0
C=C(C)C(O)(Cc1ccc(F)cc1)OC + Cl (hydrogen chloride) ⇌ COC(O)(Cc1ccc(F)cc1)C(C)CCl: addition of hydrogen chloride to the C=C bond, -0.550, -0.062, 1.1
C=C(C)CC(O)(OC)C(N)=O + O (water) ⇌ COC(O)(CC(C)(C)O)C(N)=O: addition of water to the C=C bond, -0.594, -0.054, 0.9
C=C(C)CC(O)(OC)[N+](=O)[O-] + BrBr (bromine) ⇌ COC(O)(CC(C)(Br)CBr)[N+](=O)[O-]: addition of bromine to the C=C bond, -1.082, -0.565, 9.5
C=C(C)CC(O)OC ⇌ C=C(C)CC(=O)OC + [H][H] (hydrogen): loss of hydrogen from the alcohol, 0.135, -0.264, 4.5